## Calculated conformers (isolated molecules, atoms numbered as in the SMILES, hydrogens last, ±0.4 kJ/mol)

### CN(CCl)C(=O)CC1CC1

conformer,shape,relative energy (kJ/mol)
1,C1-N2-C3-Cl4 -77°; C1-N2-C5-O6 -10°; N2-C5-C7-C8 -177°; C5-C7-C8-C9 87°,0.00
2,C1-N2-C3-Cl4 -76°; C1-N2-C5-O6 -9°; N2-C5-C7-C8 77°; C5-C7-C8-C9 75°,1.37
3,C1-N2-C3-Cl4 -68°; C1-N2-C5-O6 -5°; N2-C5-C7-C8 -85°; C5-C7-C8-C9 -145°,1.97
4,C1-N2-C3-Cl4 80°; C1-N2-C5-O6 11°; N2-C5-C7-C8 -87°; C5-C7-C8-C9 -45°,2.69
5,C1-N2-C3-Cl4 -68°; C1-N2-C5-O6 169°; N2-C5-C7-C8 178°; C5-C7-C8-C9 -88°,3.02

### CN(CCl)C(=O)CO

conformer,shape,relative energy (kJ/mol)
1,C1-N2-C3-Cl4 75°; C1-N2-C5-O6 9°; N2-C5-C7-O8 -178°; C5-C7-O8-H16 -1°; hydrogen bond O8-H···O6 1.97 Å,0.00
2,C1-N2-C3-Cl4 76°; C1-N2-C5-O6 8°; N2-C5-C7-O8 -58°; C5-C7-O8-H16 -69°,13.71
3,C1-N2-C3-Cl4 -70°; C1-N2-C5-O6 167°; N2-C5-C7-O8 -59°; C5-C7-O8-H16 -67°,17.93
4,C1-N2-C3-Cl4 -71°; C1-N2-C5-O6 171°; N2-C5-C7-O8 64°; C5-C7-O8-H16 67°,18.11

### CN(CCl)C(=O)CP(C)C

conformer,shape,relative energy (kJ/mol)
1,C1-N2-C3-Cl4 -80°; C1-N2-C5-O6 -11°; N2-C5-C7-P8 76°; C5-C7-P8-C9 65°,0.00
2,C1-N2-C3-Cl4 -70°; C1-N2-C5-O6 171°; N2-C5-C7-P8 -78°; C5-C7-P8-C9 -167°,3.95
3,C1-N2-C3-Cl4 79°; C1-N2-C5-O6 11°; N2-C5-C7-P8 -95°; C5-C7-P8-C9 44°,5.00
4,C1-N2-C3-Cl4 72°; C1-N2-C5-O6 -167°; N2-C5-C7-P8 -81°; C5-C7-P8-C9 -163°,5.42
5,C1-N2-C3-Cl4 -74°; C1-N2-C5-O6 169°; N2-C5-C7-P8 100°; C5-C7-P8-C9 -44°,5.57

### CN(CCl)C(=O)Cc1ccccc1

conformer,shape,relative energy (kJ/mol)
1,C1-N2-C3-Cl4 -80°; C1-N2-C5-O6 -10°; N2-C5-C7-C8 74°; C5-C7-C8-C9 -137°,0.00
2,C1-N2-C3-Cl4 -71°; C1-N2-C5-O6 168°; N2-C5-C7-C8 72°; C5-C7-C8-C9 -143°,2.71
3,C1-N2-C3-Cl4 -70°; C1-N2-C5-O6 171°; N2-C5-C7-C8 -75°; C5-C7-C8-C9 -46°,4.18
4,C1-N2-C3-Cl4 -68°; C1-N2-C5-O6 -5°; N2-C5-C7-C8 -78°; C5-C7-C8-C9 -47°,4.22

### CN(CCl)C(=O)Cc1cccs1

conformer,shape,relative energy (kJ/mol)
1,C1-N2-C3-Cl4 80°; C1-N2-C5-O6 9°; N2-C5-C7-C8 -72°; C5-C7-C8-C9 131°,0.00
2,C1-N2-C3-Cl4 -71°; C1-N2-C5-O6 169°; N2-C5-C7-C8 73°; C5-C7-C8-C9 32°,1.08
3,C1-N2-C3-Cl4 -68°; C1-N2-C5-O6 -5°; N2-C5-C7-C8 -80°; C5-C7-C8-C9 -44°,3.29
4,C1-N2-C3-Cl4 -70°; C1-N2-C5-O6 168°; N2-C5-C7-C8 74°; C5-C7-C8-C9 -134°,4.17
5,C1-N2-C3-Cl4 70°; C1-N2-C5-O6 -171°; N2-C5-C7-C8 76°; C5-C7-C8-C9 -130°,4.50

### CN(CF)C(=O)CC(=O)O

conformer,shape,relative energy (kJ/mol)
1,C1-N2-C3-F4 -80°; C1-N2-C5-O6 -6°; N2-C5-C7-C8 178°; C5-C7-C8-O9 -178°; C7-C8-O10-H18 -1°; hydrogen bond O10-H···O6 1.68 Å,0.00
2,C1-N2-C3-F4 -69°; C1-N2-C5-O6 173°; N2-C5-C7-C8 176°; C5-C7-C8-O9 -176°; C7-C8-O10-H18 -2°; hydrogen bond O10-H···O6 1.67 Å,2.98
3,C1-N2-C3-F4 85°; C1-N2-C5-O6 6°; N2-C5-C7-C8 -81°; C5-C7-C8-O9 29°; C7-C8-O10-H18 -178°,3.89
4,C1-N2-C3-F4 -75°; C1-N2-C5-O6 -7°; N2-C5-C7-C8 -70°; C5-C7-C8-O9 127°; C7-C8-O10-H18 179°,7.25
5,C1-N2-C3-F4 78°; C1-N2-C5-O6 8°; N2-C5-C7-C8 -177°; C5-C7-C8-O9 -99°; C7-C8-O10-H18 -176°,8.59